Geometry, computed (isolated molecules, Å, at the energy minimum):

CC(=O)O/C=N\CC(F)(F)F, C5H6F3NO2

Rotational constants (GHz): 2.930, 0.416, 0.391

17
CC(=O)O/C=N\CC(F)(F)F C5H6F3NO2
C 2.562 1.902 -0.106
C 1.702 1.320 0.967
O 1.824 1.470 2.147
O 0.705 0.551 0.403
C -0.185 -0.062 1.260
N -1.121 -0.785 0.835
C -1.237 -0.954 -0.597
C -2.412 -1.849 -0.903
F -2.529 -2.003 -2.230
F -3.559 -1.340 -0.456
F -2.270 -3.063 -0.371
H 2.988 1.099 -0.705
H 1.953 2.518 -0.764
H 3.349 2.495 0.344
H -0.016 0.125 2.310
H -0.349 -1.419 -1.026
H -1.404 -0.005 -1.107

CC(=O)O/C=N/Cc1ccccc1, C10H11NO2

Rotational constants (GHz): 2.229, 0.290, 0.279

24
CC(=O)O/C=N/Cc1ccccc1 C10H11NO2
C -4.494 -0.769 2.092
C -3.083 -1.244 1.967
O -2.688 -2.359 2.160
O -2.274 -0.205 1.591
C -0.940 -0.480 1.423
N -0.184 0.460 1.079
C 1.219 0.112 0.907
C 1.686 0.412 -0.495
C 2.531 -0.475 -1.155
C 2.995 -0.193 -2.436
C 2.610 0.981 -3.071
C 1.759 1.869 -2.419
C 1.300 1.587 -1.139
H -4.837 -0.397 1.129
H -5.122 -1.587 2.424
H -4.540 0.058 2.798
H -0.665 -1.514 1.610
H 1.419 -0.940 1.140
H 1.789 0.719 1.613
H 2.826 -1.395 -0.667
H 3.649 -0.892 -2.938
H 2.964 1.201 -4.068
H 1.451 2.782 -2.910
H 0.629 2.269 -0.635

CC(=O)O/C=N\Cc1ccccc1, C10H11NO2

Rotational constants (GHz): 1.441, 0.460, 0.394

24
CC(=O)O/C=N\Cc1ccccc1 C10H11NO2
C -0.561 2.869 2.171
C 0.685 2.673 1.368
O 1.409 3.533 0.956
O 0.898 1.334 1.155
C 2.012 0.977 0.412
N 2.276 -0.217 0.126
C 1.353 -1.262 0.577
C 0.215 -1.417 -0.400
C -1.082 -1.055 -0.048
C -2.125 -1.184 -0.961
C -1.875 -1.669 -2.239
C -0.579 -2.030 -2.599
C 0.458 -1.906 -1.684
H -0.735 3.929 2.312
H -1.401 2.411 1.654
H -0.453 2.374 3.134
H 2.628 1.808 0.101
H 1.924 -2.187 0.628
H 0.956 -1.047 1.570
H -1.274 -0.671 0.945
H -3.130 -0.905 -0.675
H -2.683 -1.767 -2.950
H -0.380 -2.409 -3.591
H 1.466 -2.184 -1.963

CC(=O)O/C=N/Cc1ccncc1, C9H10N2O2

Rotational constants (GHz): 2.523, 0.283, 0.268

23
CC(=O)O/C=N/Cc1ccncc1 C9H10N2O2
C 3.755 -2.214 2.161
C 2.903 -2.132 0.936
O 3.179 -2.542 -0.155
O 1.721 -1.503 1.235
C 0.841 -1.307 0.203
N -0.280 -0.811 0.472
C -1.170 -0.611 -0.655
C -1.644 0.817 -0.752
C -1.491 1.728 0.285
C -1.980 3.020 0.120
N -2.595 3.454 -0.981
C -2.736 2.569 -1.972
C -2.284 1.259 -1.908
H 3.983 -1.208 2.508
H 3.205 -2.717 2.953
H 4.668 -2.749 1.931
H 1.214 -1.604 -0.774
H -2.043 -1.250 -0.503
H -0.715 -0.903 -1.608
H -0.998 1.437 1.200
H -1.870 3.744 0.917
H -3.235 2.928 -2.863
H -2.428 0.595 -2.750

CC(=O)O/C=N\Cc1ccncc1, C9H10N2O2

Rotational constants (GHz): 3.022, 0.282, 0.259

23
CC(=O)O/C=N\Cc1ccncc1 C9H10N2O2
C 0.773 -3.828 -2.305
C 0.861 -3.543 -0.841
O 1.145 -4.320 0.023
O 0.569 -2.219 -0.602
C 0.644 -1.781 0.708
N 0.374 -0.597 1.028
C -0.035 0.321 -0.021
C -0.399 1.677 0.521
C -0.937 2.639 -0.332
C -1.252 3.892 0.172
N -1.073 4.247 1.448
C -0.561 3.317 2.256
C -0.211 2.033 1.849
H 0.923 -4.888 -2.474
H -0.196 -3.513 -2.685
H 1.536 -3.254 -2.828
H 0.953 -2.531 1.420
H -0.885 -0.087 -0.574
H 0.775 0.435 -0.747
H -1.110 2.418 -1.377
H -1.671 4.650 -0.478
H -0.421 3.613 3.288
H 0.196 1.321 2.551

CC(=O)OC/N=C/C1CC1, C7H11NO2

Rotational constants (GHz): 3.022, 0.625, 0.560

21
CC(=O)OC/N=C/C1CC1 C7H11NO2
C -0.507 1.572 3.444
C -0.860 1.004 2.104
O -1.035 -0.163 1.862
O -0.966 1.983 1.182
C -1.222 1.533 -0.149
N 0.004 1.063 -0.745
C 0.004 -0.155 -1.106
C 1.171 -0.792 -1.720
C 0.927 -1.894 -2.724
C 1.434 -2.238 -1.365
H -1.246 2.315 3.736
H -0.467 0.774 4.176
H 0.457 2.072 3.380
H -2.004 0.769 -0.124
H -1.563 2.418 -0.677
H -0.875 -0.796 -0.958
H 2.021 -0.145 -1.872
H 1.609 -1.953 -3.558
H -0.101 -2.132 -2.956
H 0.751 -2.703 -0.670
H 2.466 -2.532 -1.261